## Heats of reaction (calculated, gas phase, 298.15 K, ±3 kJ/mol)

| reaction | heat of reaction (kJ/mol) | Gibbs energy of reaction (kJ/mol) |
| --- | --- | --- |
| CC(=O)NCOC[N+](=O)[O-] + methane (C) = ethane (CC) + O=CNCOC[N+](=O)[O-] | 42 | 39 |
| CC(C)C1C=C(CC#N)C1 + methane (C) = ethane (CC) + CCC1C=C(CC#N)C1 | 20 | 15 |
| NC1CN(O)CCO1 + chlorine (ClCl) = NC1CN(O)C(Cl)CO1 + hydrogen chloride (Cl) | -137 | -133 |